A distorted molecule: computed positions (Å) and forces (kJ/mol/Å, ±0.9); atoms in the order of the SMILES, hydrogens last

CC(=O)NNC(=O)NCC#N:

Energy above the relaxed shape: 440.7 kJ/mol

atom x y z Fx Fy Fz
C1 -2.820 -1.369 -0.963 680.8 -180.5 1261.8
C2 -1.867 -0.194 -0.891 99.7 419.1 -119.7
O3 -2.181 1.069 -0.772 121.9 -562.7 -25.3
N4 -0.534 -0.574 -1.148 104.3 268.3 -23.5
N5 0.528 0.422 -1.565 156.8 -860.8 624.4
C6 1.161 0.927 -0.444 237.0 837.7 -297.4
O7 1.723 2.148 -0.679 -178.3 -534.8 137.4
N8 1.053 0.393 0.723 -184.3 -555.0 267.3
C9 1.829 0.804 1.936 -167.6 321.9 -375.8
C10 2.777 -0.106 2.289 98.6 -135.4 80.4
N11 3.509 -0.865 2.716 148.4 -145.5 58.0
H12 -3.310 -1.192 -1.689 -652.3 116.5 -910.4
H13 -2.280 -2.408 -0.753 -127.0 221.1 -106.7
H14 -3.368 -1.115 0.030 6.6 -89.6 -175.6
H15 -0.233 -1.403 -1.578 -62.6 -138.8 -44.3
H16 0.146 1.066 -2.025 -370.2 664.0 -462.8
H17 0.507 -0.686 0.657 202.1 410.8 53.2
H18 1.263 1.179 2.743 -124.6 -31.7 86.5
H19 2.318 1.739 1.615 10.9 -24.7 -27.4